Distorted molecules, calculated positions (Å) and forces (eV/Å, ±0.009). Atoms in the order of the SMILES, hydrogens last

## C=C[C@@H](OC)S/C=C/C(N)=O

Energy above the relaxed shape: 0.47 eV

atom	x (Å)	y (Å)	z (Å)	Fx (eV/Å)	Fy (eV/Å)	Fz (eV/Å)
C1	1.64	-0.60	-2.29	-0.98	-1.56	-1.98
C2	1.31	-1.51	-1.38	0.33	0.73	0.97
C3	1.52	-1.24	0.09	0.76	-1.92	-0.40
O4	2.20	-0.06	0.26	0.15	0.30	1.21
C5	2.64	0.12	1.62	1.74	0.83	-1.46
S6	-0.04	-1.39	1.00	-0.37	0.32	0.07
C7	-0.88	-0.06	0.25	-2.28	-0.64	1.41
C8	-2.18	0.27	0.58	2.73	1.45	-2.63
C9	-2.76	1.45	-0.16	-2.02	-1.66	2.97
N10	-4.06	1.76	0.27	2.80	1.70	-2.31
O11	-2.16	2.09	-0.95	1.01	1.39	-1.85
H12	1.42	-0.85	-3.36	0.37	0.41	0.99
H13	2.05	0.33	-2.06	0.48	1.07	0.32
H14	0.89	-2.47	-1.62	-0.21	-0.27	-0.16
H15	2.09	-2.12	0.51	-0.33	0.80	-0.23
H16	1.86	0.19	2.32	-1.18	-0.06	0.70
H17	3.36	-0.65	1.91	-0.21	-0.27	-0.11
H18	3.21	1.06	1.62	-0.36	-0.31	-0.02
H19	-0.37	0.47	-0.51	0.42	0.57	-0.66
H20	-2.72	-0.20	1.31	-1.11	-1.11	1.56
H21	-4.54	1.12	0.80	-1.47	-1.33	1.07
H22	-4.50	2.47	-0.32	-0.28	-0.46	0.53

## C=C(C)c1ccnc(C(F)F)n1

Energy above the relaxed shape: 9.17 eV

atom	x (Å)	y (Å)	z (Å)	Fx (eV/Å)	Fy (eV/Å)	Fz (eV/Å)
C1	1.50	2.19	-0.38	-6.92	-19.27	10.55
C2	0.43	1.56	-0.70	-6.03	-1.69	-3.60
C3	-0.37	2.00	-1.97	4.99	3.10	0.26
C4	-0.27	0.19	0.02	2.80	6.06	-5.70
C5	-1.41	-0.34	-0.67	1.41	2.93	-0.51
C6	-1.71	-1.47	-0.19	3.96	-1.16	4.53
N7	-1.01	-2.08	0.85	-1.58	-1.76	0.91
C8	0.08	-1.64	1.27	-1.60	8.28	-8.91
C9	0.73	-2.01	2.30	8.67	-7.60	9.77
F10	1.00	-1.21	3.32	-0.84	1.04	-0.50
F11	2.36	-2.38	1.95	-3.82	0.57	-0.07
N12	0.64	-0.35	0.68	-0.47	-4.10	3.84
H13	1.82	2.86	-0.72	8.73	17.51	-8.91
H14	1.91	1.40	0.24	1.67	1.31	1.26
H15	-1.29	2.25	-1.72	-4.59	1.34	1.35
H16	-0.50	1.38	-2.81	0.70	-1.20	-0.82
H17	0.12	3.06	-2.34	-1.12	-2.77	0.71
H18	-1.81	-0.05	-1.61	-0.26	1.09	-0.09
H19	-2.31	-2.16	-0.38	-6.09	-4.90	-3.15
H20	0.42	-3.01	2.76	0.40	1.22	-0.95

## CC(C)[C@@H]1C(=O)NC(=O)[C@@H]1C(=O)O

Energy above the relaxed shape: 1.50 eV

atom	x (Å)	y (Å)	z (Å)	Fx (eV/Å)	Fy (eV/Å)	Fz (eV/Å)
C1	0.82	-1.39	0.71	-4.70	3.82	3.22
C2	0.54	0.15	1.16	1.35	-2.62	-1.10
C3	0.16	0.25	2.59	-1.26	-2.75	-0.14
C4	-0.46	0.79	0.23	1.03	0.51	-0.09
C5	-1.77	0.12	0.25	-0.95	-1.80	-1.08
O6	-2.65	0.01	1.07	1.01	0.31	-0.93
N7	-1.79	-0.58	-1.04	-6.09	-2.27	3.99
C8	-0.84	-0.31	-1.84	2.27	-0.73	-4.75
O9	-0.65	-0.83	-2.97	-0.17	0.59	1.53
C10	-0.05	0.79	-1.26	-1.12	1.28	0.54
C11	1.36	0.88	-1.65	2.93	0.38	0.38
O12	2.17	1.54	-1.02	-1.10	-0.62	-0.70
O13	1.74	0.21	-2.75	2.63	2.22	1.81
H14	-0.12	-1.91	0.85	-0.02	-0.43	-0.14
H15	1.51	-1.77	1.31	2.73	-1.60	2.64
H16	1.15	-1.47	-0.21	1.43	-0.26	-4.86
H17	1.47	0.66	1.03	0.40	0.41	-0.30
H18	0.91	-0.15	3.24	0.55	-0.52	0.29
H19	-0.79	-0.30	2.77	0.56	0.36	0.17
H20	0.03	1.22	2.89	-0.54	2.75	0.68
H21	-0.59	1.77	0.58	-0.20	1.56	0.41
H22	-2.60	-1.28	-1.20	2.06	1.59	-0.03
H23	-0.50	1.70	-1.68	0.11	-0.24	-0.04
H24	1.03	-0.25	-3.08	-2.93	-1.92	-1.49